Conformers (calculated, gas phase, atoms numbered as in the SMILES, hydrogens last, from a machine-learned potential, ±0.1 kcal/mol):

CO[C@H]1C[C@@H](C(=O)S(C)(=O)=O)[C@H](O)[C@@H]1/C=N\O

conformer: shape | energy above the lowest (kcal/mol)
- 1: C1-O2-C3-C4 74°; C4-C5-C6-O7 14°; C5-C6-S8-C9 -171°; C5-C12-O13-H29 73°; C12-C14-C15-N16 170°; hydrogen bond O13-H···O11 2.01 Å | 0.00
- 2: C1-O2-C3-C4 71°; C4-C5-C6-O7 91°; C5-C6-S8-C9 175°; C5-C12-O13-H29 172°; C12-C14-C15-N16 55°; hydrogen bond O13-H···O17 2.20 Å | 1.90
- 3: C1-O2-C3-C4 74°; C4-C5-C6-O7 -89°; C5-C6-S8-C9 -177°; C5-C12-O13-H29 84°; C12-C14-C15-N16 176°; hydrogen bond O13-H···O11 2.08 Å | 2.98
- 4: C1-O2-C3-C4 167°; C4-C5-C6-O7 -11°; C5-C6-S8-C9 147°; C5-C12-O13-H29 68°; C12-C14-C15-N16 131°; hydrogen bond O13-H···O11 2.14 Å | 3.06
- 5: C1-O2-C3-C4 78°; C4-C5-C6-O7 141°; C5-C6-S8-C9 -161°; C5-C12-O13-H29 86°; C12-C14-C15-N16 171° | 3.30

CO[C@H]1C[C@@H](C(=O)S(C)(=O)=O)[C@@H](O)[C@H]1/C=N/O

- 1: C1-O2-C3-C4 73°; C4-C5-C6-O7 14°; C5-C6-S8-C9 -134°; C5-C12-O13-H29 69°; C12-C14-C15-N16 -124°; hydrogen bond O13-H···O2 1.95 Å | 0.00
- 2: C1-O2-C3-C4 73°; C4-C5-C6-O7 -159°; C5-C6-S8-C9 165°; C5-C12-O13-H29 65°; C12-C14-C15-N16 -121°; hydrogen bond O13-H···O2 2.02 Å | 1.14
- 3: C1-O2-C3-C4 79°; C4-C5-C6-O7 12°; C5-C6-S8-C9 -133°; C5-C12-O13-H29 71°; C12-C14-C15-N16 149°; hydrogen bond O13-H···O2 1.93 Å | 1.54
- 4: C1-O2-C3-C4 73°; C4-C5-C6-O7 -8°; C5-C6-S8-C9 169°; C5-C12-O13-H29 -88°; C12-C14-C15-N16 -120°; hydrogen bond O13-H···O10 2.05 Å | 1.99

N#C[C@H]1C[C@H]2CCOC[C@H]2N1

- 1: C4 on C5 axial; N11 on C10 equatorial | 0.00
- 2: C4 on C5 equatorial; N11 on C10 axial | 0.49
- 3: differs in other angles | 2.46
- 4: differs in other angles | 5.14

N#C[C@H]1C[C@H]2CCOC[C@@H]2N1

- 1: C4 on C5 equatorial; N11 on C10 equatorial | 0.00
- 2: C4 on C5 equatorial; N11 on C10 equatorial | 1.85
- 3: differs in other angles | 5.29
- 4: differs in other angles | 6.49

N#C[C@H]1C[C@@H]2CCOC[C@H]2N1

- 1: C4 on C5 equatorial; N11 on C10 equatorial | 0.00
- 2: differs in other angles | 5.91

N#C[C@H]1C[C@@H]2CCOC[C@@H]2N1

- 1: C4 on C5 equatorial; N11 on C10 axial | 0.00
- 2: differs in other angles | 2.14
- 3: differs in other angles | 3.78
- 4: differs in other angles | 4.49
- 5: differs in other angles | 5.29